# Computed electron affinities of radicals (isolated molecules, 298.15 K, ±0.5 kcal/mol)

radical: anion | electron affinity (kcal/mol)
- [CH2]S(=O)(=O)c1cnc(CC)cn1: [CH2-]S(=O)(=O)c1cnc(CC)cn1 | 59.0
- COC1CCN([S])C1: COC1CCN([S-])C1 | 30.6